Proton affinities, computed (gas phase, 298.15 K, ±0.5 kcal/mol)

FC(F)C1CN1C(F)F:

ion formed: atom; proton affinity (kcal/mol)
FC(F)C1C[NH+]1C(F)F: N; 200.4

CS(=O)(=O)C1=CC1C=O:

CS(=O)(=O)C1=CC1C=[OH+]: O; 198.6
CS(=O)(=[OH+])C1=CC1C=O: O; 197.9

FC1CCN(S)CC1:

FC1CC[NH+](S)CC1: N; 213.8
FC1CCN([SH2+])CC1: S; 191.1

COc1ccnc(F)n1:

COc1cc[nH+]c(F)n1: N; 213.1
COc1ccnc(F)[nH+]1: N; 205.5
C[OH+]c1ccnc(F)n1: O; 170.6

CCOC=CC(C)(C)C:

CC[OH+]C=CC(C)(C)C: O; 192.9

CC#CCC(O)CO:

CC#CCC(O)C[OH2+]: O; 201.1
CC#CCC([OH2+])CO: O; 200.3

O=P(O)(O)OCB(O)O:

OB(O)COP(O)(O)=[OH+]: O; 203.8
O=P(O)(O)OCB(O)[OH2+]: O; 185.3
O=P(O)(O)[OH+]CB(O)O: O; 174.8
O=P(O)([OH2+])OCB(O)O: O; 164.2

C[N+]([O-])=CC(=O)O:

C[N+]([O-])=CC(O)=[OH+]: O; 197.5

NC(=O)C1CCCNC1:

NC(=O)C1CCC[NH2+]C1: N; 235.6